## Bond lengths and angles of CS/C=C/C=C\C=C\[N+](=O)[O-], computed (gas phase, atoms numbered as in the SMILES, hydrogens last)

bond: length (Å)
- C1-S2: 1.801
- S2-C3: 1.735
- C3=C4: 1.347
- C4-C5: 1.441
- C5=C6: 1.354
- C6-C7: 1.441
- C7=C8: 1.337
- C8-N9: 1.447
- N9=O10: 1.227
- N9-O11: 1.224

angle: value (degrees)
- C1-S2-C3: 100.0
- S2-C3-C4: 123.7
- C3-C4-C5: 121.3
- C4-C5-C6: 126.8
- C5-C6-C7: 124.7
- C6-C7-C8: 122.5
- C7-C8-N9: 120.6
- C8-N9-O10: 115.8
- C8-N9-O11: 119.3
- O10-N9-O11: 124.9